**Computed bond dissociation enthalpy by substituent (gas phase, 298.15 K, ±0.5 kcal/mol)**

substituent      molecule                  product                            bond dissociation enthalpy (kcal/mol)
vinyl            C=CCCCCCC(=O)OC           C=C[CH]CCCCC(=O)OC + [H]           85.4
ethynyl          C#CCCCCCC(=O)OC           C#C[CH]CCCCC(=O)OC + [H]           89.3
formyl           COC(=O)CCCCCC=O           COC(=O)CCCC[CH]C=O + [H]           90.9
dimethylamino    COC(=O)CCCCCN(C)C         COC(=O)CCCC[CH]N(C)C + [H]         92.1
cyano            COC(=O)CCCCCC#N           COC(=O)CCCC[CH]C#N + [H]           92.3
amino            COC(=O)CCCCCN             COC(=O)CCCC[CH]N + [H]             92.4
methoxycarbonyl  COC(=O)CCCCCC(=O)OC       COC(=O)[CH]CCCCC(=O)OC + [H]       94.1
carboxy          COC(=O)CCCCCC(=O)O        COC(=O)CCCC[CH]C(=O)O + [H]        94.2
methoxy          COCCCCCC(=O)OC            CO[CH]CCCCC(=O)OC + [H]            94.9
mercapto         COC(=O)CCCCCS             COC(=O)CCCC[CH]S + [H]             95.4
nitro            COC(=O)CCCCC[N+](=O)[O-]  COC(=O)CCCC[CH][N+](=O)[O-] + [H]  96.5
cyclopropyl      COC(=O)CCCCCC1CC1         COC(=O)CCCC[CH]C1CC1 + [H]         97.2
benzyl           COC(=O)CCCCCCc1ccccc1     COC(=O)CCCC[CH]Cc1ccccc1 + [H]     97.5
chloro           COC(=O)CCCCCCl            COC(=O)CCCC[CH]Cl + [H]            97.6
acetoxy          COC(=O)CCCCCOC(C)=O       COC(=O)CCCC[CH]OC(C)=O + [H]       98.0
isopropyl        COC(=O)CCCCCC(C)C         COC(=O)CCCC[CH]C(C)C + [H]         98.2
methyl           CCCCCCC(=O)OC             C[CH]CCCCC(=O)OC + [H]             98.3
ethyl            CCCCCCCC(=O)OC            CC[CH]CCCCC(=O)OC + [H]            98.7
hydroxymethyl    COC(=O)CCCCCCO            COC(=O)CCCC[CH]CO + [H]            99.2
tert-butyl       COC(=O)CCCCCC(C)(C)C      COC(=O)CCCC[CH]C(C)(C)C + [H]      99.4

substituent  molecule                   product                           bond dissociation enthalpy (kcal/mol)
2-furyl      O=C(O)C(Nc1ccncc1)c1ccco1  O=C(O)[CH]c1ccco1 + [NH]c1ccncc1  56.1
acetyl       CC(=O)C(Nc1ccncc1)C(=O)O   CC(=O)[CH]C(=O)O + [NH]c1ccncc1   70.0
methoxy      COC(Nc1ccncc1)C(=O)O       CO[CH]C(=O)O + [NH]c1ccncc1       70.4
methyl       CC(Nc1ccncc1)C(=O)O        C[CH]C(=O)O + [NH]c1ccncc1        71.2
allyl        C=CCC(Nc1ccncc1)C(=O)O     C=CC[CH]C(=O)O + [NH]c1ccncc1     72.8
H            O=C(O)CNc1ccncc1           [CH2]C(=O)O + [NH]c1ccncc1        74.2

substituent      molecule              product                        bond dissociation enthalpy (kcal/mol)
4-cyanophenyl    N#Cc1ccc(NC(N)=S)cc1  N#Cc1ccc(NC([NH])=S)cc1 + [H]  95.6
isopropyl        CC(C)NC(N)=S          CC(C)NC([NH])=S + [H]          96.3
4-chlorophenyl   NC(=S)Nc1ccc(Cl)cc1   [NH]C(=S)Nc1ccc(Cl)cc1 + [H]   96.6
cyclobutyl       NC(=S)NC1CCC1         [NH]C(=S)NC1CCC1 + [H]         96.8
cyanomethyl      N#CCNC(N)=S           N#CCNC([NH])=S + [H]           96.8
allyl            C=CCNC(N)=S           C=CCNC([NH])=S + [H]           97.2
benzyl           NC(=S)NCc1ccccc1      [NH]C(=S)NCc1ccccc1 + [H]      97.2
fluoromethyl     NC(=S)NCF             [NH]C(=S)NCF + [H]             97.3
2-oxopropyl      CC(=O)CNC(N)=S        CC(=O)CNC([NH])=S + [H]        97.5
carbamoyl        NC(=O)NC(N)=S         [NH]C(=S)NC(N)=O + [H]         98.1
trifluoromethyl  NC(=S)NC(F)(F)F       [NH]C(=S)NC(F)(F)F + [H]       98.1
4-aminophenyl    NC(=S)Nc1ccc(N)cc1    [NH]C(=S)Nc1ccc(N)cc1 + [H]    98.1
formyl           NC(=S)NC=O            [NH]C(=S)NC=O + [H]            98.9
cyano            N#CNC(N)=S            N#CNC([NH])=S + [H]            99.1
ethynyl          C#CNC(N)=S            C#CNC([NH])=S + [H]            99.4
carboxy          NC(=S)NC(=O)O         [NH]C(=S)NC(=O)O + [H]         99.6
mercapto         NC(=S)NS              [NH]C(=S)NS + [H]              99.7
bromo            NC(=S)NBr             [NH]C(=S)NBr + [H]             99.8
methoxy          CONC(N)=S             CONC([NH])=S + [H]             100.0
phenoxy          NC(=S)NOc1ccccc1      [NH]C(=S)NOc1ccccc1 + [H]      100.5